# Proton affinities, computed (gas phase, 298.15 K, ±0.03 eV)

## N#Cc1ccc(C(O)CC(=O)CCN)cc1

ion formed: atom; proton affinity (eV)
- N#Cc1ccc(C(O)CC(=O)CC[NH3+])cc1: N; 9.701
- [NH+]#Cc1ccc(C(O)CC(=O)CCN)cc1: N; 8.610

## N#Cc1ccc(CC(=O)CC(O)C2CCC2)cc1

- N#Cc1ccc(CC(=[OH+])CC(O)C2CCC2)cc1: O; 9.025
- [NH+]#Cc1ccc(CC(=O)CC(O)C2CCC2)cc1: N; 8.530

## NC(=O)C(O)CC(=O)COC(F)(F)F

- NC(=[OH+])C(O)CC(=O)COC(F)(F)F: O; 9.159
- NC(=O)C([OH2+])CC(=O)COC(F)(F)F: O; 8.621

## NCC(O)CC(=O)Cc1ccc(Cl)cc1

- [NH3+]CC(O)CC(=O)Cc1ccc(Cl)cc1: N; 10.035

## NCCC(=O)CC(O)Cc1ccccc1

- [NH3+]CCC(=O)CC(O)Cc1ccccc1: N; 10.024

## Nc1ccc(C(O)CC(=O)Cc2ccco2)cc1

- Nc1ccc(C(O)CC(=[OH+])Cc2ccco2)cc1: O; 9.323
- [NH3+]c1ccc(C(O)CC(=O)Cc2ccco2)cc1: N; 9.249